**Calculated bonds broken and formed (isolated molecules, 298.15 K, bond dissociation enthalpies in kJ/mol, ±2 kJ/mol)**

FCCCCc1ccccc1 + bromine (BrBr) -> FCBr + BrCCCc1ccccc1; broken C-C in FCCCCc1ccccc1 385.9, Br-Br in bromine (BrBr) 192.5; formed C-Br in FCBr 291.9, C-Br in BrCCCc1ccccc1 302.9; ΔH 578.4 - 594.8 = -16.4 kJ/mol

FCCCS + methane (C) -> CCCF + methanethiol (CS); broken C-C in FCCCS 353.2, C-H in methane (C) 438.0; formed C-C in CCCF 379.6, C-H in methanethiol (CS) 396.7; ΔH 791.2 - 776.3 = 14.9 kJ/mol